Enthalpies of homolysis (computed, gas phase, 298.15 K, ±0.5 kcal/mol)

CC(=O)C1C=CCC1

bond	radicals formed	enthalpy of homolysis (kcal/mol)
C-C	acetyl radical, C[C]=O + [CH]1C=CCC1	67.7
C-H	CC(=O)[C]1C=CCC1 + hydrogen atom, [H]	76.6
C-C	methyl radical, [CH3] + O=[C]C1C=CCC1	84.3
C-H	CC(=O)C1C=C[CH]C1 + hydrogen atom, [H]	84.4
C-H	[CH2]C(=O)C1C=CCC1 + hydrogen atom, [H]	96.3
C-H	CC(=O)C1[CH]CC=C1 + hydrogen atom, [H]	98.4
C-H	CC(=O)C1C=[C]CC1 + hydrogen atom, [H]	113.6
C-H	CC(=O)C1[C]=CCC1 + hydrogen atom, [H]	113.9

cyclopropylcyclopropane, C1CC1C1CC1

bond	radicals formed	enthalpy of homolysis (kcal/mol)
C-H	C1C[C]1C1CC1 + hydrogen atom, [H]	104.0
C-C	[CH]1CC1 + [CH]1CC1	107.1
C-H	[CH]1CC1C1CC1 + hydrogen atom, [H]	108.3

O=C1CC(F)CN1F

bond	radicals formed	enthalpy of homolysis (kcal/mol)
F-N	O=C1CC(F)C[N]1 + fluorine atom, [F]	69.1
C-H	O=C1CC(F)[CH]N1F + hydrogen atom, [H]	94.8
C-H	O=C1[CH]C(F)CN1F + hydrogen atom, [H]	97.3
C-H	O=C1C[C](F)CN1F + hydrogen atom, [H]	100.0
C-F	O=C1C[CH]CN1F + fluorine atom, [F]	111.7

CC1CC(=O)N(Br)C1

bond	radicals formed	enthalpy of homolysis (kcal/mol)
Br-N	CC1C[N]C(=O)C1 + bromine atom, [Br]	54.7
C-C	methyl radical, [CH3] + O=C1C[CH]CN1Br	89.0
C-H	CC1[CH]N(Br)C(=O)C1 + hydrogen atom, [H]	94.5
C-H	CC1[CH]C(=O)N(Br)C1 + hydrogen atom, [H]	95.5
C-H	C[C]1CC(=O)N(Br)C1 + hydrogen atom, [H]	96.9
C-H	[CH2]C1CC(=O)N(Br)C1 + hydrogen atom, [H]	101.9